## Conformers of C[Si](C)(C)C1=C[C@@H](c2cccs2)C1, calculated (isolated molecules, atoms numbered as in the SMILES, hydrogens last, machine-learned potential, ±0.1 kcal/mol)

| conformer | shape | energy above the lowest (kcal/mol) |
| --- | --- | --- |
| 1 | C1-Si2-C5-C6 2°; C6-C7-C8-C9 -149° | 0.00 |
| 2 | C1-Si2-C5-C6 -122°; C6-C7-C8-C9 13° | 0.34 |
| 3 | C1-Si2-C5-C6 -123°; C6-C7-C8-C9 120° | 1.42 |